# Conformers (computed, gas phase, atoms numbered as in the SMILES, hydrogens last, from a machine-learned potential, ±0.4 kJ/mol)

## OC(O)Cc1ccc(C(F)(F)F)cc1

{"conformer": "1", "shape": "H15-O1-C2-O3 53°; O1-C2-O3-H17 66°; O1-C2-C4-C5 -68°; C2-C4-C5-C6 82°; C7-C8-C9-F10 28°", "delta_e_kj_per_mol": 0.0}
{"conformer": "2", "shape": "H15-O1-C2-O3 62°; O1-C2-O3-H17 59°; O1-C2-C4-C5 68°; C2-C4-C5-C6 100°; C7-C8-C9-F10 153°", "delta_e_kj_per_mol": 4.1}
{"conformer": "3", "shape": "H15-O1-C2-O3 -59°; O1-C2-O3-H17 -56°; O1-C2-C4-C5 64°; C2-C4-C5-C6 82°; C7-C8-C9-F10 -160°", "delta_e_kj_per_mol": 6.4}
{"conformer": "4", "shape": "H15-O1-C2-O3 -57°; O1-C2-O3-H17 -57°; O1-C2-C4-C5 66°; C2-C4-C5-C6 -85°; C7-C8-C9-F10 -42°", "delta_e_kj_per_mol": 6.6}
{"conformer": "5", "shape": "H15-O1-C2-O3 -71°; O1-C2-O3-H17 71°; O1-C2-C4-C5 -64°; C2-C4-C5-C6 89°; C7-C8-C9-F10 31°", "delta_e_kj_per_mol": 10.0}

## NC(=O)/C=C/C1CCC1

{"conformer": "1", "shape": "H10-N1-C2-O3 6°; N1-C2-C4-C5 180°; C4-C5-C6-C7 128°", "delta_e_kj_per_mol": 0.0}
{"conformer": "2", "shape": "H10-N1-C2-O3 172°; N1-C2-C4-C5 178°; C4-C5-C6-C7 132°", "delta_e_kj_per_mol": 3.1}
{"conformer": "3", "shape": "H10-N1-C2-O3 172°; N1-C2-C4-C5 7°; C4-C5-C6-C7 129°", "delta_e_kj_per_mol": 6.5}
{"conformer": "4", "shape": "H10-N1-C2-O3 -1°; N1-C2-C4-C5 -180°; C4-C5-C6-C7 -53°", "delta_e_kj_per_mol": 8.4}
{"conformer": "5", "shape": "H10-N1-C2-O3 180°; N1-C2-C4-C5 179°; C4-C5-C6-C7 -49°", "delta_e_kj_per_mol": 15.0}

## O=S(=O)(c1cnnc(Cl)c1)[C@@H]1CO[C@@H]2CCCOC[C@@H]2C1

{"conformer": "1", "shape": "O1-S2-C4-C5 -16°; O1-S2-C11-C12 178°", "delta_e_kj_per_mol": 0.0}
{"conformer": "2", "shape": "O1-S2-C4-C5 157°; O1-S2-C11-C12 170°", "delta_e_kj_per_mol": 0.9}
{"conformer": "3", "shape": "O1-S2-C4-C5 -17°; O1-S2-C11-C12 -179°", "delta_e_kj_per_mol": 2.2}
{"conformer": "4", "shape": "O1-S2-C4-C5 164°; O1-S2-C11-C12 -180°", "delta_e_kj_per_mol": 2.4}
{"conformer": "5", "shape": "O1-S2-C4-C5 -32°; O1-S2-C11-C12 -69°", "delta_e_kj_per_mol": 8.0}